**Conformers, computed (gas phase, atoms numbered as in the SMILES, hydrogens last, from a machine-learned potential, ±0.1 kcal/mol)**

C[C@@H](C/C(=N\O)[N+](=O)[O-])n1nnc(S(N)(=O)=O)c1N

conformer  shape                                                                                                                                                         relative energy (kcal/mol)
1          C1-C2-C3-C4 -75°; C2-C3-C4-N5 101°; C4-N5-O6-H26 178°; C3-C4-N7-O8 6°; C1-C2-N10-N11 -35°; hydrogen bond N19-H···O8 2.24 Å; hydrogen bond N19-H···O16 2.15 Å  0.00
2          C1-C2-C3-C4 -75°; C2-C3-C4-N5 101°; C4-N5-O6-H26 179°; C3-C4-N7-O8 4°; C1-C2-N10-N11 -34°; hydrogen bond N19-H···O17 2.18 Å; hydrogen bond N19-H···O8 2.22 Å  0.25
3          C1-C2-C3-C4 -171°; C2-C3-C4-N5 81°; C4-N5-O6-H26 -180°; C3-C4-N7-O8 -180°; C1-C2-N10-N11 142°; hydrogen bond N19-H···O16 2.07 Å                               0.64
4          C1-C2-C3-C4 179°; C2-C3-C4-N5 80°; C4-N5-O6-H26 -179°; C3-C4-N7-O8 179°; C1-C2-N10-N11 122°; hydrogen bond N19-H···O16 2.10 Å                                 0.86
5          C1-C2-C3-C4 170°; C2-C3-C4-N5 70°; C4-N5-O6-H26 -178°; C3-C4-N7-O8 -46°; C1-C2-N10-N11 122°; hydrogen bond N19-H···O16 2.06 Å                                 1.51

C[C@@](C/C(=N/OCCO)S(N)(=O)=O)(NC(=O)O)[C@@H]1C[C@@]1(O)Cl

conformer  shape                                                                                                                                                                                                                            relative energy (kcal/mol)
1          C1-C2-C3-C4 56°; C2-C3-C4-N5 -89°; C4-N5-O6-C7 -159°; N5-O6-C7-C8 84°; O6-C7-C8-O9 61°; hydrogen bond N11-H···O9 2.28 Å; hydrogen bond N14-H···O13 1.93 Å; hydrogen bond O21-H···O16 1.77 Å                                      0.00
2          C1-C2-C3-C4 -166°; C2-C3-C4-N5 67°; C4-N5-O6-C7 -151°; N5-O6-C7-C8 104°; O6-C7-C8-O9 -60°; hydrogen bond O9-H···O12 2.01 Å; hydrogen bond N11-H···O16 2.07 Å; hydrogen bond N11-H···O6 2.23 Å; hydrogen bond O21-H···O16 1.89 Å  1.14
3          C1-C2-C3-C4 58°; C2-C3-C4-N5 85°; C4-N5-O6-C7 151°; N5-O6-C7-C8 -75°; O6-C7-C8-O9 -60°; hydrogen bond O9-H···O13 2.05 Å                                                                                                          2.93
4          C1-C2-C3-C4 59°; C2-C3-C4-N5 87°; C4-N5-O6-C7 -159°; N5-O6-C7-C8 81°; O6-C7-C8-O9 56°; hydrogen bond N11-H···O6 2.28 Å; hydrogen bond N11-H···O9 2.16 Å                                                                          4.18
5          C1-C2-C3-C4 -62°; C2-C3-C4-N5 -90°; C4-N5-O6-C7 -176°; N5-O6-C7-C8 64°; O6-C7-C8-O9 -81°; hydrogen bond O9-H···N5 2.13 Å; hydrogen bond N11-H···O6 2.18 Å                                                                        4.48

C[C@@](C/C(=N/OCCO)S(N)(=O)=O)(NC(=O)O)[C@H]1C[C@@]1(O)Cl

conformer  shape                                                                                                                                                                                           relative energy (kcal/mol)
1          C1-C2-C3-C4 169°; C2-C3-C4-N5 -93°; C4-N5-O6-C7 160°; N5-O6-C7-C8 -171°; O6-C7-C8-O9 62°; hydrogen bond N11-H···O6 2.20 Å; hydrogen bond N11-H···O9 2.14 Å; hydrogen bond O21-H···O13 1.96 Å    0.00
2          C1-C2-C3-C4 -174°; C2-C3-C4-N5 81°; C4-N5-O6-C7 -172°; N5-O6-C7-C8 177°; O6-C7-C8-O9 -179°; hydrogen bond N11-H···O6 2.23 Å; hydrogen bond N11-H···O16 1.97 Å; hydrogen bond O21-H···N5 2.28 Å  2.71
3          C1-C2-C3-C4 58°; C2-C3-C4-N5 74°; C4-N5-O6-C7 154°; N5-O6-C7-C8 -92°; O6-C7-C8-O9 -59°; hydrogen bond N11-H···O9 2.13 Å; hydrogen bond N14-H···N5 2.13 Å; hydrogen bond O21-H···O16 2.18 Å      3.85
4          C1-C2-C3-C4 -168°; C2-C3-C4-N5 98°; C4-N5-O6-C7 172°; N5-O6-C7-C8 161°; O6-C7-C8-O9 -64°; hydrogen bond N14-H···O13 2.08 Å                                                                      5.75
5          C1-C2-C3-C4 -172°; C2-C3-C4-N5 87°; C4-N5-O6-C7 -162°; N5-O6-C7-C8 154°; O6-C7-C8-O9 -63°; hydrogen bond O9-H···O13 2.21 Å                                                                      6.79

C[C@@H](CC(=O)[C@@H]1C[C@H]2SCNC[C@H]2CN1)[C@@H](O)c1nnns1

conformer  shape                                                                                                                                                                                                                              relative energy (kcal/mol)
1          C1-C2-C3-C4 170°; C2-C3-C4-O5 -89°; C3-C4-C6-C7 170°; C1-C2-C16-O17 -68°; C2-C16-O17-H43 -78°; C4 on C6 equatorial; S9 on C8 axial; C12 on C13 equatorial; C7 on C8 equatorial; C14 on C13 axial; hydrogen bond O17-H···O5 2.07 Å  0.00
2          C1-C2-C3-C4 61°; C2-C3-C4-O5 17°; C3-C4-C6-C7 96°; C1-C2-C16-O17 -45°; C2-C16-O17-H43 -43°; C4 on C6 equatorial; S9 on C8 axial; C12 on C13 equatorial; C7 on C8 equatorial; C14 on C13 axial; hydrogen bond O17-H···O5 1.78 Å     0.92
3          C1-C2-C3-C4 -173°; C2-C3-C4-O5 -7°; C3-C4-C6-C7 -94°; C1-C2-C16-O17 -63°; C2-C16-O17-H43 -117°; C4 on C6 equatorial; S9 on C8 axial; C12 on C13 equatorial; C7 on C8 equatorial; C14 on C13 axial                                  1.54
4          C1-C2-C3-C4 -70°; C2-C3-C4-O5 -11°; C3-C4-C6-C7 -175°; C1-C2-C16-O17 -59°; C2-C16-O17-H43 -158°; C4 on C6 equatorial; S9 on C8 axial; C12 on C13 equatorial; C7 on C8 equatorial; C14 on C13 axial                                 3.14
5          C1-C2-C3-C4 180°; C2-C3-C4-O5 50°; C3-C4-C6-C7 -160°; C1-C2-C16-O17 -66°; C2-C16-O17-H43 -85°; hydrogen bond O17-H···N15 1.91 Å                                                                                                    3.42

C[C@@H](CC(=O)[C@H]1C[C@@H]2SCNC[C@@H]2CN1)[C@@H](O)c1nnns1

conformer  shape                                                                                                                                                                                                                        relative energy (kcal/mol)
1          C1-C2-C3-C4 -178°; C2-C3-C4-O5 8°; C3-C4-C6-C7 -168°; C1-C2-C16-O17 147°; C2-C16-O17-H43 39°; C4 on C6 axial; S9 on C8 equatorial; C12 on C13 axial; C7 on C8 axial; C14 on C13 equatorial; hydrogen bond O17-H···O5 1.83 Å  0.00
2          C1-C2-C3-C4 -146°; C2-C3-C4-O5 -5°; C3-C4-C6-C7 42°; C1-C2-C16-O17 63°; C2-C16-O17-H43 -60°                                                                                                                                  1.54
3          C1-C2-C3-C4 -167°; C2-C3-C4-O5 -9°; C3-C4-C6-C7 45°; C1-C2-C16-O17 -61°; C2-C16-O17-H43 -152°; C4 on C6 axial; S9 on C8 equatorial; C12 on C13 axial; C7 on C8 axial; C14 on C13 equatorial                                  1.85
4          C1-C2-C3-C4 73°; C2-C3-C4-O5 -15°; C3-C4-C6-C7 49°; C1-C2-C16-O17 65°; C2-C16-O17-H43 -154°                                                                                                                                  2.77
5          C1-C2-C3-C4 -74°; C2-C3-C4-O5 82°; C3-C4-C6-C7 53°; C1-C2-C16-O17 172°; C2-C16-O17-H43 -160°; C4 on C6 axial; S9 on C8 equatorial; C12 on C13 axial; C7 on C8 axial; C14 on C13 equatorial                                   3.03

C[C@@](CC(=O)C1CCC1)(O[C@@H]1CCCN1)S(=O)(=O)Nc1ncns1

conformer  shape                                                                                                                            relative energy (kcal/mol)
1          C1-C2-C3-C4 75°; C2-C3-C4-O5 -44°; C3-C4-C6-C7 -170°; C1-C2-O10-C11 58°; C2-O10-C11-C12 -131°; hydrogen bond N19-H···N15 1.86 Å  0.00
2          C1-C2-C3-C4 171°; C2-C3-C4-O5 -70°; C3-C4-C6-C7 71°; C1-C2-O10-C11 38°; C2-O10-C11-C12 -161°; hydrogen bond N19-H···N15 1.77 Å   2.42
3          C1-C2-C3-C4 179°; C2-C3-C4-O5 86°; C3-C4-C6-C7 29°; C1-C2-O10-C11 61°; C2-O10-C11-C12 -104°; hydrogen bond N19-H···O5 1.90 Å     3.96
4          C1-C2-C3-C4 -179°; C2-C3-C4-O5 -75°; C3-C4-C6-C7 88°; C1-C2-O10-C11 -80°; C2-O10-C11-C12 -168°                                   5.99
5          C1-C2-C3-C4 62°; C2-C3-C4-O5 -12°; C3-C4-C6-C7 -55°; C1-C2-O10-C11 -166°; C2-O10-C11-C12 -159°                                   8.32